Computed enthalpies of homolysis of C=CC(C=O)SC=Cc1ccc([N+](=O)[O-])cc1 (gas phase, 298.15 K, some bonds left out, from a machine-learned potential, ±3 kJ/mol):

bond,radicals formed,enthalpy of homolysis (kJ/mol)
C-C,[CH]=C + O=C[CH]SC=Cc1ccc([N+](=O)[O-])cc1,344.8
C-C,C=C[CH]SC=Cc1ccc([N+](=O)[O-])cc1 + [CH]=O,273.5
C-S,C=C[CH]C=O + O=[N+]([O-])c1ccc(C=C[S])cc1,188.9
C-S,C=CC([S])C=O + [CH]=Cc1ccc([N+](=O)[O-])cc1,365.8
C-C,[CH]=CSC(C=C)C=O + O=[N+]([O-])c1cc[c]cc1,494.0
C-H,[CH]=CC(C=O)SC=Cc1ccc([N+](=O)[O-])cc1 + [H],465.9
C-H,C=[C]C(C=O)SC=Cc1ccc([N+](=O)[O-])cc1 + [H],451.4
C-H,C=C[C](C=O)SC=Cc1ccc([N+](=O)[O-])cc1 + [H],319.9
C-H,C=CC([C]=O)SC=Cc1ccc([N+](=O)[O-])cc1 + [H],378.6
C-H,C=CC(C=O)S[C]=Cc1ccc([N+](=O)[O-])cc1 + [H],432.2
C-H,C=CC(C=O)SC=[C]c1ccc([N+](=O)[O-])cc1 + [H],434.0
C-H,C=CC(C=O)SC=Cc1[c]cc([N+](=O)[O-])cc1 + [H],463.5
C-H,C=CC(C=O)SC=Cc1c[c]c([N+](=O)[O-])cc1 + [H],483.3